**Bond dissociation enthalpies, computed (gas phase, 298.15 K, ±0.5 kcal/mol)**

Cc1cc(C=O)no1

bond: radicals formed | bond dissociation enthalpy (kcal/mol)
C-C: [CH3] + O=Cc1c[c]on1 | 113.9
C-C: Cc1c[c]no1 + [CH]=O | 101.0
C-H: [CH2]c1cc(C=O)no1 + [H] | 90.6
C-H: Cc1[c]c(C=O)no1 + [H] | 122.7
C-H: Cc1cc([C]=O)no1 + [H] | 92.9

CS(=O)(=O)N1CCC(C=O)CC1

C-S: [CH3] + O=CC1CCN([S](=O)=O)CC1 | 73.9
N-S: C[S](=O)=O + O=CC1CC[N]CC1 | 72.7
C-C: CS(=O)(=O)N1CC[CH]CC1 + [CH]=O | 82.4
C-H: [CH2]S(=O)(=O)N1CCC(C=O)CC1 + [H] | 103.5
C-H: CS(=O)(=O)N1[CH]CC(C=O)CC1 + [H] | 94.7
C-H: CS(=O)(=O)N1C[CH]C(C=O)CC1 + [H] | 100.6
C-H: CS(=O)(=O)N1CC[C](C=O)CC1 + [H] | 87.5
C-H: CS(=O)(=O)N1CCC([C]=O)CC1 + [H] | 89.3